**Computed bonds broken and formed (gas phase, 298.15 K, bond dissociation enthalpies in kJ/mol, machine-learned potential, ±2 kJ/mol)**

O=CCNc1cccc(F)c1 + hydrogen chloride (Cl) → O=CC(Cl)Nc1cccc(F)c1 + hydrogen ([H][H]): ΔH 54 kJ/mol
  broken: C-H in O=CCNc1cccc(F)c1 313, Cl-H in hydrogen chloride (Cl) 431
  formed: C-Cl in O=CC(Cl)Nc1cccc(F)c1 255, H-H in hydrogen ([H][H]) 435